## Heats of reaction (computed, gas phase, 298.15 K, ±0.03 eV)

| reaction | ΔH (eV) |
| --- | --- |
| N#CC1CC(N)CCCCN1 + chlorine (ClCl) ⇌ N#CC1CC(N)(Cl)CCCCN1 + hydrogen chloride (Cl) | -1.645 |
| N#CC1CC(N)CCCCN1 + chlorine (ClCl) ⇌ N#CC1CC(N)CCC(Cl)CN1 + hydrogen chloride (Cl) | -1.382 |
| N#CC1CC(N)CCCCN1 + water (O) ⇌ NC(=O)C1CC(N)CCCCN1 | -0.786 |
| N#CC1CC(N)CCCCN1 + methane (C) ⇌ hydrogen cyanide (C#N) + CC1CC(N)CCCCN1 | 0.402 |
| CON=CC=CC(C)C + methane (C) ⇌ C=CC=NOC + isobutane (CC(C)C) | 0.224 |
| CON=CC=CC(C)C + hydrogen ([H][H]) ⇌ CONCC=CC(C)C | -0.416 |
| CON=CC=CC(C)C + methane (C) ⇌ ethane (CC) + CCC=CC=NOC | 0.186 |
| CON=CC=CC(C)C + hydrogen ([H][H]) ⇌ CON=CCCC(C)C | -1.062 |
| COCc1csc(C)c1 + nitric acid (O[N+](=O)[O-]) ⇌ COCc1csc(C)c1[N+](=O)[O-] + water (O) | -1.289 |
| COCc1csc(C)c1 + chlorine (ClCl) ⇌ COCc1cc(C)sc1Cl + hydrogen chloride (Cl) | -1.127 |
| COCc1csc(C)c1 + chlorine (ClCl) ⇌ COCc1csc(C)c1Cl + hydrogen chloride (Cl) | -1.263 |
| COCc1csc(C)c1 + chlorine (ClCl) ⇌ COCc1csc(CCl)c1 + hydrogen chloride (Cl) | -1.147 |
| COC(=O)C(O)S(C)(=O)=O + chlorine (ClCl) ⇌ COC(=O)C(O)(Cl)S(C)(=O)=O + hydrogen chloride (Cl) | -1.144 |
| COC(=O)C(O)S(C)(=O)=O + water (O) ⇌ methanol (CO) + CS(=O)(=O)C(O)C(=O)O | 0.223 |
| COC(=O)C(O)S(C)(=O)=O + methane (C) ⇌ CC(O)S(C)(=O)=O + methyl formate (COC=O) | 0.130 |
| COC(=O)C(O)S(C)(=O)=O ⇌ COC(=O)C(=O)S(C)(=O)=O + hydrogen ([H][H]) | 1.320 |